# Calculated heats of reaction (gas phase, 298.15 K, from a machine-learned potential, ±0.8 kcal/mol)

reaction                                                                                                ΔH (kcal/mol)  Gibbs energy of reaction (kcal/mol)
CC(C)C1CCCC(C(C)(C)C)C1 + C (methane) → CC(C)C (isobutane) + CC1CCCC(C(C)C)C1                           1.9            -0.3
CC(C)C1CCCC(C(C)(C)C)C1 + ClCl (chlorine) → CC(C)C1CCCC(Cl)(C(C)(C)C)C1 + Cl (hydrogen chloride)        -32.2          -31.1
CC(C)C1CCCC(C(C)(C)C)C1 + ClCl (chlorine) → CC(C)C1(Cl)CCCC(C(C)(C)C)C1 + Cl (hydrogen chloride)        -34.0          -33.0
CC(=O)NC1CN(S(C)(=O)=O)CCO1 + ClCl (chlorine) → CC(=O)NC1CN(S(=O)(=O)CCl)CCO1 + Cl (hydrogen chloride)  -22.1          -21.6
CC(=O)NC1CN(S(C)(=O)=O)CCO1 + C (methane) → CC (ethane) + CS(=O)(=O)N1CCOC(NC=O)C1                      10.5           9.9
CC(=O)NC1CN(S(C)(=O)=O)CCO1 + O (water) → CC(=O)O (acetic acid) + CS(=O)(=O)N1CCOC(N)C1                 1.9            0.4
CC(=O)NC1CN(S(C)(=O)=O)CCO1 + ClCl (chlorine) → CC(=O)NC1OCCN(S(C)(=O)=O)C1Cl + Cl (hydrogen chloride)  -31.3          -30.8
COCCC(O)=CC1CO1 + ClCl (chlorine) → COC(Cl)CC(O)=CC1CO1 + Cl (hydrogen chloride)                        -34.8          -34.1
COCCC(O)=CC1CO1 + ClCl (chlorine) → COCCC(O)=CC1OC1Cl + Cl (hydrogen chloride)                          -30.8          -30.2
COCCC(O)=CC1CO1 + Br (hydrogen bromide) → COCCC(O)C(Br)C1CO1                                            -10.0          1.0
COCCC(O)=CC1CO1 + Br (hydrogen bromide) → COCCC(O)(Br)CC1CO1                                            -15.5          -4.0